**Computed effects of one substituent (gas phase, 298.15 K, machine-learned potential, ±0.6 kcal/mol)**

Bond dissociation enthalpy

substituent	molecule	product	bond dissociation enthalpy (kcal/mol)
formyl	COC(=O)C(C=O)NC(=O)c1ccccc1	COC(=O)[C](C=O)NC(=O)c1ccccc1 + [H]	81.1
methoxycarbonyl	COC(=O)C(NC(=O)c1ccccc1)C(=O)OC	COC(=O)[C](NC(=O)c1ccccc1)C(=O)OC + [H]	87.0
isopropyl	COC(=O)C(NC(=O)c1ccccc1)C(C)C	COC(=O)[C](NC(=O)c1ccccc1)C(C)C + [H]	88.6
methyl	COC(=O)C(C)NC(=O)c1ccccc1	COC(=O)[C](C)NC(=O)c1ccccc1 + [H]	83.9
aminomethyl	COC(=O)C(CN)NC(=O)c1ccccc1	COC(=O)[C](CN)NC(=O)c1ccccc1 + [H]	85.0
bromo	COC(=O)C(Br)NC(=O)c1ccccc1	COC(=O)[C](Br)NC(=O)c1ccccc1 + [H]	91.0
H	COC(=O)CNC(=O)c1ccccc1	COC(=O)[CH]NC(=O)c1ccccc1 + [H]	83.9
ethyl	CCC(NC(=O)c1ccccc1)C(=O)OC	CC[C](NC(=O)c1ccccc1)C(=O)OC + [H]	84.6
trifluoromethyl	COC(=O)C(NC(=O)c1ccccc1)C(F)(F)F	COC(=O)[C](NC(=O)c1ccccc1)C(F)(F)F + [H]	94.4
amino	COC(=O)C(N)NC(=O)c1ccccc1	COC(=O)[C](N)NC(=O)c1ccccc1 + [H]	75.0
chloro	COC(=O)C(Cl)NC(=O)c1ccccc1	COC(=O)[C](Cl)NC(=O)c1ccccc1 + [H]	89.2
methoxy	COC(=O)C(NC(=O)c1ccccc1)OC	CO[C](NC(=O)c1ccccc1)C(=O)OC + [H]	88.0
cyano	COC(=O)C(C#N)NC(=O)c1ccccc1	COC(=O)[C](C#N)NC(=O)c1ccccc1 + [H]	79.8
cyclopropyl	COC(=O)C(NC(=O)c1ccccc1)C1CC1	COC(=O)[C](NC(=O)c1ccccc1)C1CC1 + [H]	85.6
dimethylamino	COC(=O)C(NC(=O)c1ccccc1)N(C)C	COC(=O)[C](NC(=O)c1ccccc1)N(C)C + [H]	82.4
methylsulfonyl	COC(=O)C(NC(=O)c1ccccc1)S(C)(=O)=O	COC(=O)[C](NC(=O)c1ccccc1)S(C)(=O)=O + [H]	91.2
ethynyl	C#CC(NC(=O)c1ccccc1)C(=O)OC	C#C[C](NC(=O)c1ccccc1)C(=O)OC + [H]	77.5
hydroxy	COC(=O)C(O)NC(=O)c1ccccc1	COC(=O)[C](O)NC(=O)c1ccccc1 + [H]	79.7
methylthio	COC(=O)C(NC(=O)c1ccccc1)SC	COC(=O)[C](NC(=O)c1ccccc1)SC + [H]	83.4
carboxy	COC(=O)C(NC(=O)c1ccccc1)C(=O)O	COC(=O)[C](NC(=O)c1ccccc1)C(=O)O + [H]	88.8

substituent	molecule	product	bond dissociation enthalpy (kcal/mol)
formyl	O=Cc1cccc(C(=O)OCCO)c1	O=Cc1c[c]ccc1 + O=[C]OCCO	107.5
isopropyl	CC(C)c1cccc(C(=O)OCCO)c1	CC(C)c1c[c]ccc1 + O=[C]OCCO	108.1
acetoxy	CC(=O)Oc1cccc(C(=O)OCCO)c1	CC(=O)Oc1c[c]ccc1 + O=[C]OCCO	107.9
acetyl	CC(=O)c1cccc(C(=O)OCCO)c1	CC(=O)c1c[c]ccc1 + O=[C]OCCO	107.9
fluoro	O=C(OCCO)c1cccc(F)c1	O=[C]OCCO + Fc1c[c]ccc1	107.5
mercapto	O=C(OCCO)c1cccc(S)c1	O=[C]OCCO + Sc1c[c]ccc1	107.5
methylsulfonyl	CS(=O)(=O)c1cccc(C(=O)OCCO)c1	CS(=O)(=O)c1c[c]ccc1 + O=[C]OCCO	107.5
cyclopropyl	O=C(OCCO)c1cccc(C2CC2)c1	O=[C]OCCO + [c]1cccc(C2CC2)c1	107.9
ethynyl	C#Cc1cccc(C(=O)OCCO)c1	C#Cc1c[c]ccc1 + O=[C]OCCO	107.7
carboxy	O=C(O)c1cccc(C(=O)OCCO)c1	O=C(O)c1c[c]ccc1 + O=[C]OCCO	107.6
cyano	N#Cc1cccc(C(=O)OCCO)c1	N#Cc1c[c]ccc1 + O=[C]OCCO	107.4
H	O=C(OCCO)c1ccccc1	O=[C]OCCO + [c]1ccccc1	107.9
hydroxy	O=C(OCCO)c1cccc(O)c1	O=[C]OCCO + Oc1c[c]ccc1	108.1
chloro	O=C(OCCO)c1cccc(Cl)c1	O=[C]OCCO + Clc1c[c]ccc1	107.4
methoxy	COc1cccc(C(=O)OCCO)c1	COc1c[c]ccc1 + O=[C]OCCO	108.2
ethyl	CCc1cccc(C(=O)OCCO)c1	CCc1c[c]ccc1 + O=[C]OCCO	108.1
amino	Nc1cccc(C(=O)OCCO)c1	Nc1c[c]ccc1 + O=[C]OCCO	108.1
methylthio	CSc1cccc(C(=O)OCCO)c1	CSc1c[c]ccc1 + O=[C]OCCO	107.8
vinyl	C=Cc1cccc(C(=O)OCCO)c1	C=Cc1c[c]ccc1 + O=[C]OCCO	107.9
phenyl	O=C(OCCO)c1cccc(-c2ccccc2)c1	O=[C]OCCO + [c]1cccc(-c2ccccc2)c1	108.0

Deprotonation enthalpy

substituent	molecule	product	deprotonation enthalpy (kcal/mol)
acetoxy	CC(=O)OCNC(=O)C(N)CO	CC(=O)OCNC(=O)[C-](N)CO	361.6
methylthio	CSCNC(=O)C(N)CO	CSCNC(=O)[C-](N)CO	363.4
ethynyl	C#CCNC(=O)C(N)CO	C#CCNC(=O)[C-](N)CO	366.5
methylsulfonyl	CS(=O)(=O)CNC(=O)C(N)CO	CS(=O)(=O)CNC(=O)[C-](N)CO	355.9
cyclopropyl	NC(CO)C(=O)NCC1CC1	N[C-](CO)C(=O)NCC1CC1	370.8
cyano	N#CCNC(=O)C(N)CO	N#CCNC(=O)[C-](N)CO	359.5
chloro	NC(CO)C(=O)NCCl	N[C-](CO)C(=O)NCCl	357.7
amino	NCNC(=O)C(N)CO	NCNC(=O)[C-](N)CO	367.7
mercapto	NC(CO)C(=O)NCS	N[C-](CO)C(=O)NCS	362.3
trifluoromethyl	NC(CO)C(=O)NCC(F)(F)F	N[C-](CO)C(=O)NCC(F)(F)F	362.9
methyl	CCNC(=O)C(N)CO	CCNC(=O)[C-](N)CO	370.6
tert-butyl	CC(C)(C)CNC(=O)C(N)CO	CC(C)(C)CNC(=O)[C-](N)CO	370.7
ethyl	CCCNC(=O)C(N)CO	CCCNC(=O)[C-](N)CO	371.2
acetamido	CC(=O)NCNC(=O)C(N)CO	CC(=O)NCNC(=O)[C-](N)CO	361.0
nitro	NC(CO)C(=O)NC[N+](=O)[O-]	N[C-](CO)C(=O)NC[N+](=O)[O-]	356.8
H	CNC(=O)C(N)CO	CNC(=O)[C-](N)CO	371.3
hydroxy	NC(CO)C(=O)NCO	N[C-](CO)C(=O)NCO	363.4
formyl	NC(CO)C(=O)NCC=O	N[C-](CO)C(=O)NCC=O	364.1
aminomethyl	NCCNC(=O)C(N)CO	NCCNC(=O)[C-](N)CO	368.5
hydroxymethyl	NC(CO)C(=O)NCCO	N[C-](CO)C(=O)NCCO	363.7